Electron affinities of radicals, calculated (isolated molecules, 298.15 K, machine-learned potential, ±0.7 kcal/mol)

| radical | anion | electron affinity (kcal/mol) |
| --- | --- | --- |
| CS(=O)(=O)[C](CC(N)=O)Oc1nsc(Br)c1S(C)(=O)=O | CS(=O)(=O)c1c(O[C-](CC(N)=O)S(C)(=O)=O)nsc1Br | 61.4 |
| [CH2]S(=O)(=O)C(CC(N)=O)Oc1nsc(Br)c1S(C)(=O)=O | [CH2-]S(=O)(=O)C(CC(N)=O)Oc1nsc(Br)c1S(C)(=O)=O | 74.9 |
| [CH2]S(=O)(=O)c1c(OC(CC(N)=O)S(C)(=O)=O)nsc1Br | [CH2-]S(=O)(=O)c1c(OC(CC(N)=O)S(C)(=O)=O)nsc1Br | 77.3 |
| CS(=O)(=O)c1c(OC(CC([NH])=O)S(C)(=O)=O)nsc1Br | CS(=O)(=O)c1c(OC(CC([NH-])=O)S(C)(=O)=O)nsc1Br | 85.7 |